Bonds broken and formed, computed (gas phase, 298.15 K, bond dissociation enthalpies in kcal/mol, from a machine-learned potential, ±0.6 kcal/mol):

CCc1c[nH]c(-c2ccccc2)n1 + ClCl -> Clc1c[nH]c(-c2ccccc2)n1 + CCCl: ΔH -18.4 kcal/mol
  broken: C-C in CCc1c[nH]c(-c2ccccc2)n1 108.6, Cl-Cl in ClCl 57.8
  formed: C-Cl in Clc1c[nH]c(-c2ccccc2)n1 100.1, C-Cl in CCCl 84.7